**Enthalpies of isomers, calculated (isolated molecules, 298.15 K, from a machine-learned potential, ±1.1 kJ/mol)**

C13H20N4O4S:

isomer                                                 ΔH relative to the lowest isomer listed (kJ/mol)
CO[C@@H]1CC[C@@H](NC(=O)N[C@H]2CCc3nonc3[C@@H]2OC)S1   7.7
CO[C@@H]1CC[C@H](NC(=O)N[C@@H]2CCc3nonc3[C@@H]2OC)S1   1.7
CO[C@@H]1CC[C@H](NC(=O)N[C@H]2CCc3nonc3[C@@H]2OC)S1    6.9
CO[C@@H]1CC[C@@H](NC(=O)N[C@@H]2CCc3nonc3[C@@H]2OC)S1  0.0

C6H6BBrO3:

isomer               ΔH relative to the lowest isomer listed (kJ/mol)
OB(O)/C=C\c1occc1Br  9.1
OB(O)/C=C/c1occc1Br  0.0